**Calculated isomers (gas phase, 298.15 K)**

**C17H16N4O2S (±4 kJ/mol)**

isomer	enthalpy above the lowest of these (kJ/mol)
Cc1nc(N)cc2cc(/N=C/c3ccccc3S(N)(=O)=O)ccc12	0.0
N#Cc1ccc(S)c(C(N)=O)c1COc1cncc2c1NCCC2	7.9

**C12H15NO2 (±1 kJ/mol)**

isomer	enthalpy above the lowest of these (kJ/mol)
Nc1ccc([C@@H]2CC[C@@H](CO)C2=O)cc1	0.0
Nc1ccc([C@@H]2CC[C@H](CO)C2=O)cc1	2.2

**C9H14O (±0.8 kJ/mol)**

isomer	enthalpy above the lowest of these (kJ/mol)
C=CC[C@@H](C=O)/C=C/CC	0.0
C=CC[C@@H](C=O)/C=C\CC	5.2